Effects of one substituent (computed, isolated molecules, 298.15 K, from a machine-learned potential, ±0.02 eV)

Bond dissociation enthalpy:

substituent: molecule | product | bond dissociation enthalpy (eV)
cyano: N#CCNC(=O)COO | N#CC[N]C(=O)COO + [H] | 4.789
aminomethyl: NCCNC(=O)COO | NCC[N]C(=O)COO + [H] | 4.674
dimethylamino: CN(C)CNC(=O)COO | CN(C)C[N]C(=O)COO + [H] | 4.754
vinyl: C=CCNC(=O)COO | C=CC[N]C(=O)COO + [H] | 4.719
methoxycarbonyl: COC(=O)CNC(=O)COO | COC(=O)C[N]C(=O)COO + [H] | 4.823

Condensation of the acid with methylamine with CN:

substituent: molecule | product | reaction enthalpy (eV)
4-methoxyphenyl: COc1ccc(NC(Cl)C(=O)O)cc1 | CNC(=O)C(Cl)Nc1ccc(OC)cc1 + O | -0.426
difluoromethyl: O=C(O)C(Cl)NC(F)F | CNC(=O)C(Cl)NC(F)F + O | -0.420
dimethylamino: CN(C)NC(Cl)C(=O)O | CNC(=O)C(Cl)NN(C)C + O | -0.360
H: NC(Cl)C(=O)O | CNC(=O)C(N)Cl + O | -0.392
isopropenyl: C=C(C)NC(Cl)C(=O)O | C=C(C)NC(Cl)C(=O)NC + O | -0.428

Proton affinity:

substituent: molecule | product | proton affinity (eV)
methyl: CN1CCOC(C(N)=O)C1 | C[NH+]1CCOC(C(N)=O)C1 | 9.778
amino: NC(=O)C1CN(N)CCO1 | NC(=O)C1C[NH+](N)CCO1 | 9.569
hydroxymethyl: NC(=O)C1CN(CO)CCO1 | NC(=O)C1C[NH+](CO)CCO1 | 9.896
phenyl: NC(=O)C1CN(c2ccccc2)CCO1 | NC(=O)C1C[NH+](c2ccccc2)CCO1 | 9.989
trifluoromethyl: NC(=O)C1CN(C(F)(F)F)CCO1 | NC(=O)C1C[NH+](C(F)(F)F)CCO1 | 9.124